Geometry, computed (isolated molecules, Å, at the energy minimum)

28
C12H13FOS
H -0.398 3.165 -1.323
C 1.029 -0.906 -2.641
H -1.678 -0.461 -0.659
C 0.040 -0.219 -1.929
C 1.132 -2.289 -2.583
H 0.950 2.933 1.220
C -0.755 1.798 0.340
C -0.386 2.113 -1.063
H -1.814 1.747 0.573
H 0.285 1.664 -2.974
S -0.749 -0.223 2.273
H 1.734 -0.346 -3.241
O -1.927 0.526 2.781
C 0.106 0.892 1.167
H -1.495 -2.930 -0.537
H 1.414 -0.605 3.199
C 0.068 2.361 1.469
C -0.020 1.247 -2.020
C -0.791 -2.349 -1.114
H 0.614 0.842 3.901
H 0.986 0.461 0.707
H -0.475 2.664 2.353
C -0.877 -0.964 -1.181
C 0.482 -0.188 3.578
H 1.897 -2.826 -3.124
C 0.218 -2.985 -1.813
F 0.307 -4.323 -1.752
H 0.102 -0.799 4.393

Structure: C[S@@](=O)[C@@H]1C[C@H]1/C=C\c1ccc(F)cc1

25
C10H12OS2
H -2.240 -0.358 0.962
S 1.847 -3.086 -0.841
H -0.294 3.362 3.254
C -0.776 1.138 1.563
H 3.449 -4.424 -2.101
C 0.268 -0.793 -1.109
C -1.338 1.479 0.214
H 1.538 -0.842 -3.633
H -1.668 3.710 2.150
H -0.639 1.826 -0.532
C 1.787 -1.631 -2.938
C -1.282 0.046 0.657
H -2.319 1.931 0.202
S -1.764 1.497 3.008
H -0.090 -1.784 0.705
H -1.922 3.666 3.919
C 2.830 -3.545 -2.168
C 1.235 -1.711 -1.684
C -0.318 -0.920 0.088
C -1.364 3.246 3.086
H 0.016 0.054 -1.737
H 0.291 1.207 1.729
C 2.700 -2.683 -3.217
O -3.180 1.408 2.573
H 3.233 -2.793 -4.149

Structure: C[S@@](=O)[C@@H]1C[C@H]1/C=C/c1cccs1

21
C7H9F3OS
H -1.596 2.084 3.287
H -0.625 0.619 -3.151
H -0.909 -0.909 -2.191
H -0.256 -0.987 0.325
H -2.248 0.684 4.179
H 0.221 1.874 1.329
F 2.206 -2.091 -2.925
F 0.890 -2.351 -1.242
C 0.314 0.590 -1.123
C -0.033 0.821 1.308
S -0.391 0.061 2.871
H 0.469 1.659 -1.161
C 1.165 -0.172 -2.116
C 1.759 -1.505 -1.805
F 2.804 -1.399 -0.977
C -0.008 0.062 0.214
H 1.836 0.424 -2.717
C -1.864 1.031 3.223
C -0.303 -0.031 -2.353
O -0.843 -1.320 2.592
H -2.588 0.855 2.430

Structure: C[S@@](=O)/C=C/[C@@H]1C[C@@H]1C(F)(F)F

21
C7H9F3OS
F 3.077 0.586 1.288
C 0.217 2.452 -0.078
C -0.737 0.075 -0.277
H 1.095 0.782 -1.223
O -3.036 -1.456 0.473
H -0.951 -3.790 -1.213
C -1.551 -3.472 -0.362
C 2.481 1.725 0.914
H -0.757 2.768 0.262
H -2.309 -4.218 -0.138
C -0.961 -0.979 -1.058
H -1.447 0.262 0.524
H -0.929 -3.280 0.509
S -2.419 -1.952 -0.778
H 0.561 1.281 1.778
H -0.343 -1.259 -1.903
C 1.002 1.570 0.835
H 0.762 3.168 -0.674
F 2.831 2.660 1.806
F 3.015 2.082 -0.262
C 0.400 0.994 -0.422

Structure: C[S@@](=O)/C=C/[C@H]1C[C@@H]1C(F)(F)F

22
C8H11NOS
H -2.963 2.504 1.523
C -0.215 0.651 0.385
H 1.381 -0.076 -1.801
C 2.626 -2.758 -1.665
H 3.227 -2.007 -2.177
H -0.051 1.520 2.417
H 2.766 -2.705 -0.588
C -0.000 -0.646 -0.268
S 0.887 -2.473 -2.022
H -0.536 -1.508 0.121
C -1.591 0.961 0.924
C -0.474 0.687 1.876
C 0.807 -0.851 -1.307
H 0.341 1.490 -0.013
O 0.117 -3.377 -1.137
H -0.481 -0.256 2.402
C -1.186 3.403 0.934
H -2.644 2.459 -0.206
C -2.184 2.346 0.777
H 2.868 -3.749 -2.039
H -2.322 0.174 0.803
N -0.371 4.213 1.061

Structure: C[S@@](=O)/C=C/[C@@H]1C[C@H]1CC#N

22
C8H11NOS
H 2.182 -0.052 -2.689
C 0.388 0.931 -3.070
H 1.214 -2.690 -0.255
O -2.050 -0.889 2.750
N -0.205 1.907 -3.252
H 1.743 0.362 -0.245
H 1.045 -0.954 -3.679
C 1.128 -0.306 -2.806
H -3.103 1.790 3.248
C 1.579 -1.795 -0.735
C -2.266 1.734 2.557
C 1.053 -0.472 -0.222
S -1.264 0.327 3.059
H 2.612 -1.828 -1.047
C 0.076 -0.470 0.874
H -1.668 2.642 2.615
H -0.605 -1.313 0.953
C -0.050 0.502 1.776
C 0.623 -1.003 -1.566
H 0.577 1.384 1.818
H -0.395 -1.364 -1.625
H -2.614 1.557 1.541

Structure: C[S@@](=O)/C=C/[C@H]1C[C@@H]1CC#N